Geometry (computed, gas phase, Å, at the energy minimum)

19
C9H8FN
H -1.705 2.191 0.872
F -1.759 -2.394 -1.271
C 0.326 -3.706 -0.017
C -0.691 2.586 0.827
H 1.063 2.436 -0.418
C -0.862 -0.273 -0.853
C 0.058 2.016 -0.377
C 0.150 0.518 -0.311
C 1.220 -0.104 0.336
H 2.117 -1.964 0.934
C 1.285 -1.484 0.440
C 0.273 -2.280 -0.104
H -0.749 3.671 0.770
H -0.450 2.307 -1.297
H -0.187 2.318 1.755
N 0.392 -4.859 0.065
C -0.788 -1.647 -0.744
H -1.706 0.167 -1.365
H 2.012 0.500 0.757
SMILES: CCc1ccc(C#N)c(F)c1